Computed bond strengths of CN(C)c1ncccc1C=O (gas phase, 298.15 K, machine-learned potential, ±0.5 kcal/mol)

bond  radicals formed             bond dissociation enthalpy (kcal/mol)
C-N   [CH3] + C[N]c1ncccc1C=O     71.7
C-H   CN(C)c1ncccc1[C]=O + [H]    89.7
C-H   [CH2]N(C)c1ncccc1C=O + [H]  92.0
C-N   C[N]C + O=Cc1[c]nccc1       93.6
C-C   CN(C)c1[c]cccn1 + [CH]=O    94.1
C-H   CN(C)c1n[c]ccc1C=O + [H]    106.4
C-H   CN(C)c1ncc[c]c1C=O + [H]    112.1
C-H   CN(C)c1nc[c]cc1C=O + [H]    114.5